Calculated bond strengths (isolated molecules, 298.15 K, from a machine-learned potential, ±2 kJ/mol):

COCC(F)C(=O)NCCc1ccccc1:

bond	radicals formed	bond dissociation enthalpy (kJ/mol)
C-H	COCC(F)C(=O)NCCc1[c]cccc1 + hydrogen atom, [H]	472
C-H	COCC(F)C(=O)NCCc1cc[c]cc1 + hydrogen atom, [H]	472
C-H	COCC(F)C(=O)NCCc1c[c]ccc1 + hydrogen atom, [H]	469
N-H	COCC(F)C(=O)[N]CCc1ccccc1 + hydrogen atom, [H]	466
C-F	COC[CH]C(=O)NCCc1ccccc1 + fluorine atom, [F]	459
C-C	[CH2]CNC(=O)C(F)COC + phenyl radical, [c]1ccccc1	438
C-N	COCC(F)[C]=O + [NH]CCc1ccccc1	430
C-N	COCC(F)C([NH])=O + [CH2]Cc1ccccc1	427
C-H	[CH2]OCC(F)C(=O)NCCc1ccccc1 + hydrogen atom, [H]	404
C-H	CO[CH]C(F)C(=O)NCCc1ccccc1 + hydrogen atom, [H]	401
C-H	COC[C](F)C(=O)NCCc1ccccc1 + hydrogen atom, [H]	395
C-H	COCC(F)C(=O)N[CH]Cc1ccccc1 + hydrogen atom, [H]	393
C-C	COC[CH]F + O=[C]NCCc1ccccc1	377
C-H	COCC(F)C(=O)NC[CH]c1ccccc1 + hydrogen atom, [H]	374
C-O	methoxy radical, C[O] + [CH2]C(F)C(=O)NCCc1ccccc1	360
C-C	[CH2]OC + O=C([CH]F)NCCc1ccccc1	351
C-O	methyl radical, [CH3] + [O]CC(F)C(=O)NCCc1ccccc1	351
C-C	[CH2]NC(=O)C(F)COC + benzyl radical, [CH2]c1ccccc1	304

CC(=O)c1ccc(CN)o1:

bond	radicals formed	bond dissociation enthalpy (kJ/mol)
C-H	CC(=O)c1[c]cc(CN)o1 + hydrogen atom, [H]	503
C-H	CC(=O)c1c[c]c(CN)o1 + hydrogen atom, [H]	502
C-C	acetyl radical, C[C]=O + NCc1cc[c]o1	446
C-C	CC(=O)c1cc[c]o1 + [CH2]N	438
N-H	CC(=O)c1ccc(C[NH])o1 + hydrogen atom, [H]	425
C-H	[CH2]C(=O)c1ccc(CN)o1 + hydrogen atom, [H]	402
C-C	methyl radical, [CH3] + NCc1ccc([C]=O)o1	361
C-H	CC(=O)c1ccc([CH]N)o1 + hydrogen atom, [H]	323
C-N	[CH2]c1ccc(C(C)=O)o1 + amino radical, [NH2]	288

C=CCNC(=O)OCC:

bond	radicals formed	bond dissociation enthalpy (kJ/mol)
C-H	[CH]=CCNC(=O)OCC + hydrogen atom, [H]	465
C-H	C=[C]CNC(=O)OCC + hydrogen atom, [H]	458
N-H	C=CC[N]C(=O)OCC + hydrogen atom, [H]	451
C-H	[CH2]COC(=O)NCC=C + hydrogen atom, [H]	430
C-N	C=CC[NH] + CCO[C]=O	425
C-O	C=CCN[C]=O + CC[O]	416
C-H	C=CCNC(=O)O[CH]C + hydrogen atom, [H]	409
C-C	vinyl radical, [CH]=C + [CH2]NC(=O)OCC	393
C-C	[CH2]OC(=O)NCC=C + methyl radical, [CH3]	377
C-O	C=CCNC([O])=O + ethyl radical, [CH2]C	374
C-N	allyl radical, [CH2]C=C + CCOC([NH])=O	339
C-H	C=C[CH]NC(=O)OCC + hydrogen atom, [H]	331